Calculated enthalpies of isomers of C9H8ClNO2 (gas phase, 298.15 K, from a machine-learned potential, ±2 kJ/mol)

isomer	ΔH relative to the lowest isomer listed (kJ/mol)
O=[N+]([O-])C/C=C/c1ccc(Cl)cc1	360.0
O=C(CCl)CC(=O)c1ccncc1	106.5
NC(=O)CC(=O)c1ccc(Cl)cc1	0.0